Isomers of C7H12O4 (computed, isolated molecules, 298.15 K, machine-learned potential, ±0.009 eV)

isomer: ΔH relative to the lowest isomer listed (eV)
CC(=O)C[C@@H](O)[C@H](O)C(C)=O: 0.000
CC(=O)C[C@@H](O)[C@@H](O)C(C)=O: 0.004